Geometry (calculated, isolated molecules, Å, at the energy minimum)

37
C16H16NO3P
C 3.3815 1.3219 1.0209
H -6.1173 -0.7867 -2.3772
H 4.3750 1.5185 1.4011
H 5.2406 -1.3665 -0.3919
C 4.3446 -0.8692 3.2352
C -4.9026 -2.1178 -0.3200
N -0.4752 0.5467 -0.4260
H 5.0409 -1.5971 3.6516
H -6.3355 -3.2929 -0.1598
O -1.1665 2.5257 -1.3319
C 2.8800 0.0165 0.9920
H 4.8321 0.1053 3.2016
C 1.5981 -0.1937 0.4969
H -3.0395 2.1636 -2.9043
H 3.4796 -0.8125 3.8939
C 1.3196 2.1653 0.0648
C -1.3768 1.3601 -1.0496
H -2.6599 -0.8668 0.1057
H 5.8263 -0.2200 0.8292
H -5.2317 1.1970 -3.5756
H 6.1130 -1.9589 1.0231
C -3.1829 -0.4045 -0.7205
C 5.4007 -1.2116 0.6737
C -5.1610 -0.3651 -2.1083
H 2.9946 3.3820 0.5879
C -3.4363 1.2880 -2.4114
O -4.2823 -2.6695 0.5536
C -4.6617 0.7486 -2.7749
H 0.7220 2.9844 -0.2954
C 0.8139 0.8677 0.0338
P 3.8151 -1.4491 1.5730
C 2.6041 2.3741 0.5617
H 1.2025 -1.2034 0.4716
H -0.7253 -0.4233 -0.3496
C -2.6840 0.7076 -1.3885
O -6.1256 -2.5274 -0.7089
C -4.4200 -0.9372 -1.0775

Structure: CP(C)c1cccc(NC(=O)c2cccc(C(=O)O)c2)c1

27
C13H11NOS
C 1.4358 -3.3438 -0.7126
C -1.6072 -0.3063 -0.7509
C -0.1080 3.8338 -0.2291
H -1.3822 0.5342 1.8537
C 1.1371 1.8289 -0.9161
C 0.1939 -0.7086 2.6129
C 1.0943 -2.2423 1.0954
H -2.0835 -1.1541 -1.2453
C -0.6896 -0.2629 1.6180
H 1.9276 -4.0851 -1.3178
C 1.1174 -1.7190 2.3756
C -0.9092 2.8915 -0.8070
H 0.1555 -0.2498 3.5906
H -1.9719 3.0239 -0.9504
C -0.7028 -0.8012 0.3363
H 1.9061 1.0954 -1.0953
H -1.5324 0.8055 -2.5942
C 0.2292 -1.8137 0.0982
H -0.3864 4.8026 0.1492
N 0.4845 -2.5535 -1.0640
H -2.3928 0.3098 -0.3114
S 1.5214 3.3176 -0.1646
C -0.1942 1.7240 -1.2105
H 1.8013 -2.0701 3.1326
H -0.0820 -0.1291 -2.2592
O 1.8770 -3.2376 0.5711
C -0.8389 0.5098 -1.8050

Structure: c1cc(CCc2ccsc2)c2ncoc2c1

14
C6H7N
C -0.6214 0.5351 -1.6965
C 0.1793 0.5720 1.2933
H 0.5260 0.3035 2.2883
C 0.7605 -1.7913 0.8058
H -0.8679 0.4182 -2.7420
H 0.7733 1.4106 0.9326
H 0.8367 -2.6393 0.1395
C 0.2894 -0.6089 0.3762
N -1.1163 2.9118 -0.8066
H 1.0756 -1.9297 1.8300
H 0.0110 -1.4249 -1.5959
H -0.8495 0.9214 1.3669
C -0.1153 -0.5147 -1.0221
C -0.8814 1.8363 -1.1695

Structure: C=C(C)/C=C\C#N

28
C9H10N3O4PS
C -0.0839 -1.5878 3.3785
C 0.4977 -0.1315 1.0753
H -0.2266 -1.6005 4.4585
H -1.2217 1.0632 4.2245
N 0.7365 -0.6994 -3.1458
H -1.8909 0.5933 2.6517
H -1.0218 -1.8457 2.8873
C 0.6275 -0.4929 -1.6979
C -1.0301 1.0380 3.1521
C 1.4639 -1.2349 -0.8637
H -1.0592 1.2937 0.5968
O -2.3336 1.9694 -1.2585
H 0.6682 -2.3360 3.1341
C 1.4052 -1.0304 0.5134
O -1.8698 0.4380 -3.1610
O 0.6238 -1.8387 -3.5502
P 0.5110 0.0837 2.8945
N 3.2257 -2.9155 -1.7474
C -0.3283 0.5954 0.2168
H 2.0880 -1.5880 1.1410
H -0.9035 2.0661 2.8171
H -0.9973 3.4230 -2.7509
S -1.4217 1.3414 -2.1569
C -0.2578 0.4331 -1.1633
C 2.4200 -2.1679 -1.3849
H -0.0746 2.3027 -3.6556
O 0.9667 0.2904 -3.8283
N -0.5136 2.5379 -2.7772

Structure: CP(C)c1cc(C#N)c([N+](=O)[O-])c(S(N)(=O)=O)c1